Reaction enthalpies from bond strengths, calculated (isolated molecules, 298.15 K, bond dissociation enthalpies in kcal/mol, machine-learned potential, ±0.5 kcal/mol)

O=NOC1CCCC1 + N → NC1CCCC1 + O=NO: ΔH 3.6 kcal/mol
  broken: C-O in O=NOC1CCCC1 59.0, N-H in N 107.2
  formed: C-N in NC1CCCC1 83.7, O-H in O=NO 78.9